Reaction thermochemistry (calculated, gas phase, 298.15 K, ±0.7 kcal/mol)

reaction	type	ΔH (kcal/mol)	ΔG (kcal/mol)
Clc1ccc(C2CC2)[nH]1 + hydrogen ([H][H]) = CCCc1ccc(Cl)[nH]1	opening of the three-membered ring with hydrogen	-35.7	-28.3
Clc1ccc(C2CC2)[nH]1 + chlorine (ClCl) = Clc1cc(C2CC2)[nH]c1Cl + hydrogen chloride (Cl)	chlorination of the aromatic ring	-26.6	-26.2
CSC1C=COC1 + hydrogen ([H][H]) = CSC1CCOC1	hydrogenation of the C=C bond	-23.6	-15.1
CSC1C=COC1 + hydrogen chloride (Cl) = CSC1COCC1Cl	addition of hydrogen chloride to the C=C bond	-9.3	0.9
CC(C)C1CCCCC1F + chlorine (ClCl) = CC(C)C1CC(Cl)CCC1F + hydrogen chloride (Cl)	chlorination of a saturated carbon	-31.9	-31.3
CC(C)C1CCCCC1F + chlorine (ClCl) = CC(C)(Cl)C1CCCCC1F + hydrogen chloride (Cl)	chlorination of a saturated carbon	-32.5	-31.2
CN(C)CC=CF + methane (C) = CC=CF + trimethylamine (CN(C)C)	exchange of groups with methane	3.1	1.7
CN(C)CC=CF + chlorine (ClCl) = CN(C)C(Cl)C=CF + hydrogen chloride (Cl)	chlorination of a saturated carbon	-34.2	-33.6
COS(=O)(=O)OCOC(C)=O + water (O) = acetic acid (CC(=O)O) + COS(=O)(=O)OCO	hydrolysis of the C(=O)-O bond	-1.2	-2.6
COS(=O)(=O)OCOC(C)=O + water (O) = CC(=O)OCOS(=O)(=O)O + methanol (CO)	hydrolysis of the sulfonate or sulfate	2.8	2.1
CC(=O)Nc1cccc(OCCl)c1 + water (O) = acetic acid (CC(=O)O) + Nc1cccc(OCCl)c1	hydrolysis of the C(=O)-N bond	1.4	0.1
CC(=O)Nc1cccc(OCCl)c1 + chlorine (ClCl) = O=C(CCl)Nc1cccc(OCCl)c1 + hydrogen chloride (Cl)	chlorination of a saturated carbon	-26.6	-25.1